# Reaction thermochemistry, calculated (isolated molecules, 298.15 K, from a machine-learned potential, ±0.6 kcal/mol)

reaction	ΔH (kcal/mol)
NC(F)C(=O)OCC1CC1 + hydrogen ([H][H]) → CCCCOC(=O)C(N)F	-36.0
NC(F)C(=O)OCC1CC1 + methane (C) → methylcyclopropane (CC1CC1) + COC(=O)C(N)F	5.7
NC(F)C(=O)OCC1CC1 + water (O) → NC(F)C(=O)O + hydroxymethylcyclopropane (OCC1CC1)	5.0
NC(F)C(=O)OCC1CC1 + chlorine (ClCl) → NC(F)C(=O)OCC1CC1Cl + hydrogen chloride (Cl)	-27.2